Torsional profiles (computed, gas phase, the rest relaxed at each angle, atoms numbered as in the SMILES, hydrogens last, from a machine-learned potential, ±0.4 kJ/mol):

**CSc1ccn[nH]1**

C1-S2-C3-C4 angle (degrees)  torsional energy (kJ/mol)
0                            4
30                           4
60                           2
90                           0
120                          3
150                          8
180                          9
210                          8
240                          3
270                          0
300                          2
330                          4

**CC[P@@H]C**

C1-C2-P3-C4 angle (degrees)  torsional energy (kJ/mol)
0                            13
30                           12
60                           2
90                           2
120                          9
150                          7
180                          1
210                          2
240                          8
270                          6
300                          1
330                          3

**O=C=CS**

C2-C3-S4-H6 angle (degrees)  torsional energy (kJ/mol)
0                            22
30                           17
60                           7
90                           0
120                          3
150                          15
180                          25
210                          15
240                          3
270                          0
300                          7
330                          17

**C#CC[C@H]1CC[C@@H](C2CC2)CC1**

C6-C7-C8-C9 angle (degrees)  torsional energy (kJ/mol)
0                            12
30                           20
60                           9
90                           7
120                          11
150                          17
180                          6
210                          0
240                          10
270                          17
300                          10
330                          7

**CC[C@@H](F)Cl**

C1-C2-C3-F4 angle (degrees)  torsional energy (kJ/mol)
0                            20
30                           10
60                           0
90                           8
120                          16
150                          6
180                          0
210                          12
240                          21
270                          10
300                          1
330                          9